Interaction energies of CN (methylamine) and CC (ethane), N···C (computed, gas phase, molecules kept rigid in the shapes that they have in contact, zero with the same shapes far apart, machine-learned potential, ±0.1 kcal/mol)

distance (Å): interaction energy (kcal/mol)
3.16: -0.6
3.36: -1.6
3.56: -1.8
3.76: -1.7
3.96: -1.4
4.26: -1.1
4.56: -0.7
5.06: -0.4
5.56: -0.2
6.56: -0.1
7.56: 0.0
9.56: 0.0